Conformers, calculated (gas phase, atoms numbered as in the SMILES, hydrogens last, ±0.1 kcal/mol)

Fc1ccc(/C=C\P)cc1

conformer: shape | relative energy (kcal/mol)
- 1: C4-C5-C6-C7 147°; C6-C7-P8-H15 -40° | 0.00
- 2: C4-C5-C6-C7 90°; C6-C7-P8-H15 46° | 4.14

N#CC/C=C/P

- 1: C2-C3-C4-C5 2°; C4-C5-P6-H11 115° | 0.00
- 2: C2-C3-C4-C5 124°; C4-C5-P6-H11 20° | 0.83
- 3: C2-C3-C4-C5 122°; C4-C5-P6-H11 -19° | 0.90
- 4: C2-C3-C4-C5 0°; C4-C5-P6-H11 45° | 2.20

N#CC/C=C\P

- 1: C2-C3-C4-C5 -125°; C4-C5-P6-H11 -131° | 0.00
- 2: C2-C3-C4-C5 -97°; C4-C5-P6-H11 155° | 0.74
- 3: C2-C3-C4-C5 125°; C4-C5-P6-H11 55° | 2.10